Conformers of C#CCC[C@H](N=O)C(C)(C)C (computed, isolated molecules, atoms numbered as in the SMILES, hydrogens last, ±0.4 kJ/mol)

| conformer | shape | energy above the lowest (kJ/mol) |
| --- | --- | --- |
| 1 | C2-C3-C4-C5 -67°; C3-C4-C5-N6 -77°; C4-C5-N6-O7 105°; C4-C5-C8-C9 171° | 0.00 |
| 2 | C2-C3-C4-C5 -179°; C3-C4-C5-N6 -72°; C4-C5-N6-O7 111°; C4-C5-C8-C9 171° | 1.45 |
| 3 | C2-C3-C4-C5 -61°; C3-C4-C5-N6 -72°; C4-C5-N6-O7 -9°; C4-C5-C8-C9 179° | 3.62 |
| 4 | C2-C3-C4-C5 -177°; C3-C4-C5-N6 -70°; C4-C5-N6-O7 -12°; C4-C5-C8-C9 -61° | 7.08 |
| 5 | C2-C3-C4-C5 62°; C3-C4-C5-N6 -136°; C4-C5-N6-O7 126°; C4-C5-C8-C9 -176° | 10.05 |